## Tautomeric equilibria, computed (isolated molecules, 298.15 K, from a machine-learned potential, ±3 kJ/mol)

tautomer A: tautomer B; ΔH (A to B) (kJ/mol); ΔG (A to B) (kJ/mol); B at equilibrium (%)
- NC=CC(O)c1cccs1: N=CCC(O)c1cccs1; -15.6; -14.0; >99
- Nc1ccc(C=CC(O)Oc2ccccc2)cc1: N=C1C=CC(=CCC(O)Oc2ccccc2)C=C1; 66.0; 68.7; <1